# Reaction enthalpies from bond strengths, computed (gas phase, 298.15 K, bond dissociation enthalpies in kJ/mol, ±2 kJ/mol)

COc1ccc(CCCl)cc1 + chloromethane, CCl -> dimethyl ether, COC + ClCCc1ccc(Cl)cc1
Broken: O-C in COc1ccc(CCCl)cc1 426.4, C-Cl in chloromethane, CCl 349.7
Formed: O-C in dimethyl ether, COC 349.5, C-Cl in ClCCc1ccc(Cl)cc1 405.9
ΔH = 776.1 - 755.4 = 20.7 kJ/mol

O=CC(C=O)Cc1ccco1 + hydrogen bromide, Br -> O=CC(Br)C=O + 2-methylfuran, Cc1ccco1
Broken: C-C in O=CC(C=O)Cc1ccco1 262.8, Br-H in hydrogen bromide, Br 364.7
Formed: C-Br in O=CC(Br)C=O 234.0, C-H in 2-methylfuran, Cc1ccco1 364.0
ΔH = 627.5 - 598.0 = 29.5 kJ/mol